Reaction enthalpies from bond strengths (calculated, gas phase, 298.15 K, bond dissociation enthalpies in kcal/mol, from a machine-learned potential, ±0.6 kcal/mol):

COc1cc2ccc(N)cc2o1 + Br → COc1cc2ccc(Br)cc2o1 + N
Broken: C-N in COc1cc2ccc(N)cc2o1 103.1, Br-H in Br 87.2
Formed: C-Br in COc1cc2ccc(Br)cc2o1 82.2, N-H in N 107.2
ΔH = 190.3 - 189.4 = 0.9 kcal/mol